Heats of reaction, calculated (gas phase, 298.15 K, from a machine-learned potential, ±0.6 kcal/mol)

reaction: heat of reaction (kcal/mol)
- O=C(OCO)C(O)CO → C=C(O)C(=O)OCO + water, O: 3.6
- O=C(OCO)C(O)CO + chlorine, ClCl → O=C(OC(O)Cl)C(O)CO + hydrogen chloride, Cl: -29.2
- O=C(OCO)C(O)CO → O=CC(O)C(=O)OCO + hydrogen, [H][H]: 21.9
- O=C(OCO)C(O)CO → O=C(C=CO)OCO + water, O: -2.4
- O=C(OCO)C(O)Cl + methane, C → CC(=O)OCO + OCCl: 2.0
- O=C(OCO)C(O)Cl → O=COC(=O)C(O)Cl + hydrogen, [H][H]: 16.5
- O=C(OCO)C(O)Cl + water, O → O=C(O)C(O)Cl + OCO: 3.7
- O=C(OCO)C(O)Cl + chlorine, ClCl → O=C(OC(O)Cl)C(O)Cl + hydrogen chloride, Cl: -28.6
- O=C(OCO)C(O)F → O=COC(=O)C(O)F + hydrogen, [H][H]: 17.6
- O=C(OCO)C(O)F + chlorine, ClCl → O=C(OCO)C(O)(F)Cl + hydrogen chloride, Cl: -27.7
- O=C(OCO)C(O)F + methane, C → CC(=O)OCO + OCF: 1.4
- O=C(OCO)C(O)F + methane, C → CC(O)F + O=COCO: 2.5
- O=C(OCS)C(O)Br + ammonia, N → NC(O)C(=O)OCS + hydrogen bromide, Br: -0.1
- O=C(OCS)C(O)Br + methane, C → CC(O)Br + O=COCS: 5.0
- O=C(OCS)C(O)Br + chlorine, ClCl → O=C(OCS)C(O)(Cl)Br + hydrogen chloride, Cl: -23.7
- O=C(OCS)C(O)Br + methane, C → CC(=O)OCS + OCBr: 2.7